## Computed conformers (gas phase, atoms numbered as in the SMILES, hydrogens last, ±0.4 kJ/mol)

### COCc1ccc(C(C)=O)cc1

conformer: shape | energy above the lowest (kJ/mol)
1: C1-O2-C3-C4 70°; O2-C3-C4-C5 45°; C6-C7-C8-C9 2° | 0.0
2: C1-O2-C3-C4 180°; O2-C3-C4-C5 -3°; C6-C7-C8-C9 0° | 0.4

### CC(C)(C)c1nccc(Cc2ccccc2)n1

1: C1-C2-C5-N6 122°; C8-C9-C10-C11 -93°; C9-C10-C11-C12 111° | 0.0
2: C1-C2-C5-N6 122°; C8-C9-C10-C11 7°; C9-C10-C11-C12 85° | 0.1
3: C1-C2-C5-N6 123°; C8-C9-C10-C11 105°; C9-C10-C11-C12 76° | 0.4
4: C1-C2-C5-N6 77°; C8-C9-C10-C11 93°; C9-C10-C11-C12 -114° | 0.8
5: C1-C2-C5-N6 3°; C8-C9-C10-C11 65°; C9-C10-C11-C12 64° | 1.1

### C#C[C@@H]1CCC[C@@H](C=C)C1

1: C6-C7-C8-C9 -118°; C2 on C3 axial; C8 on C7 equatorial | 0.0
2: C6-C7-C8-C9 5°; C2 on C3 axial; C8 on C7 equatorial | 1.0
3: C6-C7-C8-C9 136°; C2 on C3 equatorial; C8 on C7 axial | 5.6
4: C6-C7-C8-C9 -10°; C2 on C3 equatorial; C8 on C7 axial | 6.0
5: C6-C7-C8-C9 -119°; C2 on C3 equatorial; C8 on C7 axial | 6.7

### COC[C@@H]1CC[C@@H]1c1ccccc1

1: C1-O2-C3-C4 -172°; O2-C3-C4-C5 177°; C6-C7-C8-C9 170° | 0.0
2: C1-O2-C3-C4 174°; O2-C3-C4-C5 40°; C6-C7-C8-C9 -22° | 1.0
3: C1-O2-C3-C4 164°; O2-C3-C4-C5 46°; C6-C7-C8-C9 -174° | 1.3
4: C1-O2-C3-C4 180°; O2-C3-C4-C5 -71°; C6-C7-C8-C9 14° | 1.9
5: C1-O2-C3-C4 -163°; O2-C3-C4-C5 -177°; C6-C7-C8-C9 5° | 3.9

### COC[C@@H]1CC[C@H]1c1ccccc1

1: C1-O2-C3-C4 179°; O2-C3-C4-C5 53°; C6-C7-C8-C9 48° | 0.0
2: C1-O2-C3-C4 -178°; O2-C3-C4-C5 176°; C6-C7-C8-C9 143° | 1.5
3: C1-O2-C3-C4 -179°; O2-C3-C4-C5 -70°; C6-C7-C8-C9 54° | 2.5
4: C1-O2-C3-C4 -180°; O2-C3-C4-C5 55°; C6-C7-C8-C9 138° | 3.1
5: C1-O2-C3-C4 -180°; O2-C3-C4-C5 175°; C6-C7-C8-C9 54° | 4.5

### C[S@@](=O)CC(=C=O)OC(F)(F)F

1: C1-S2-C4-C5 -60°; S2-C4-C5-C6 -67°; C4-C5-O8-C9 97°; C5-O8-C9-F10 63° | 0.0
2: C1-S2-C4-C5 -176°; S2-C4-C5-C6 85°; C4-C5-O8-C9 -99°; C5-O8-C9-F10 57° | 4.7
3: C1-S2-C4-C5 67°; S2-C4-C5-C6 92°; C4-C5-O8-C9 -97°; C5-O8-C9-F10 57° | 5.6
4: C1-S2-C4-C5 72°; S2-C4-C5-C6 -105°; C4-C5-O8-C9 98°; C5-O8-C9-F10 -177° | 8.4
5: C1-S2-C4-C5 -177°; S2-C4-C5-C6 -95°; C4-C5-O8-C9 97°; C5-O8-C9-F10 -176° | 15.2